Distorted molecules, calculated positions (bohr) and forces (hartree/bohr, ±0.00018). Atoms in the order of the SMILES, hydrogens last

C[S@](=O)[C@H]1C[C@@H]1/C=C/C=O:

Energy above the relaxed shape: 0.0070 hartree

atom x y z Fx Fy Fz
C1 -0.709 1.615 6.298 -0.0130 0.0260 -0.0189
S2 1.298 2.738 3.703 -0.0066 -0.0037 0.0065
O3 0.268 5.210 2.865 -0.0003 -0.0027 0.0013
C4 0.219 0.450 1.443 0.0257 -0.0267 0.0145
C5 -2.090 0.894 0.000 -0.0180 0.0098 -0.0019
C6 0.376 1.254 -1.299 0.0123 0.0239 0.0004
C7 1.355 -0.545 -3.161 0.0097 0.0063 -0.0053
C8 0.148 -2.565 -4.057 -0.0037 0.0001 0.0030
C9 1.398 -4.253 -5.852 0.0322 0.0298 0.0004
O10 0.485 -6.110 -6.721 -0.0160 -0.0298 -0.0119
H11 -0.433 2.953 7.853 -0.0002 -0.0068 -0.0025
H12 -0.216 -0.280 6.746 0.0064 -0.0144 0.0069
H13 -2.683 1.704 5.596 0.0115 0.0006 0.0056
H14 0.829 -1.528 1.918 -0.0078 0.0222 -0.0058
H15 -3.084 2.618 0.406 -0.0025 0.0046 0.0018
H16 -3.291 -0.674 -0.429 -0.0016 -0.0070 -0.0032
H17 0.989 3.285 -1.473 -0.0083 -0.0243 -0.0014
H18 3.241 -0.162 -3.899 -0.0015 -0.0008 0.0030
H19 -1.770 -2.975 -3.486 -0.0004 -0.0044 -0.0015
H20 3.393 -3.657 -6.464 -0.0179 -0.0026 0.0089

O=C(O)N(CO)C(=O)O:

Energy above the relaxed shape: 0.2101 hartree

atom x y z Fx Fy Fz
O1 -3.738 -2.341 1.350 0.0974 0.0630 -0.0385
C2 -1.464 -2.181 0.379 -0.1508 -0.2135 0.0322
O3 -0.695 -4.687 -0.312 0.0381 0.0847 0.0075
N4 0.082 -0.363 -0.102 -0.1450 0.1072 0.1088
C5 -0.897 2.129 1.028 0.0964 -0.0205 0.1721
O6 -2.816 2.913 0.003 -0.1714 0.0035 -0.0816
C7 2.078 -0.367 -1.114 0.3246 -0.0543 -0.1993
O8 3.341 -2.418 -2.307 -0.0747 0.1017 0.0757
O9 3.375 2.068 -1.384 -0.1830 -0.0377 0.0823
H10 1.137 -4.293 -0.811 -0.0190 -0.0237 -0.0084
H11 -1.450 1.780 3.321 0.0232 -0.0153 -0.0528
H12 0.669 3.521 1.404 -0.0146 -0.0172 -0.0284
H13 -4.300 1.506 0.259 0.0509 0.0492 -0.0065
H14 4.857 2.054 -2.054 0.1279 -0.0272 -0.0631

O=C[C@H]1CC[C@H](c2ccccc2)C1:

Energy above the relaxed shape: 0.3002 hartree

atom x y z Fx Fy Fz
O1 7.035 -3.158 -0.923 0.0689 0.0145 -0.0771
C2 5.771 -3.412 0.828 -0.0793 -0.0208 0.0665
C3 4.184 -1.569 2.103 0.0036 0.0822 0.0747
C4 4.781 1.185 1.248 0.0724 -0.0404 0.0182
C5 2.587 2.139 0.317 -0.1586 0.1393 -0.0461
C6 0.681 0.135 0.029 0.0211 -0.0915 -0.1591
C7 -1.915 0.134 -1.044 -0.0015 0.0759 0.1098
C8 -2.769 -0.640 -3.307 -0.0393 0.0238 -0.0698
C9 -5.494 0.260 -3.684 0.1084 -0.1178 -0.1287
C10 -6.754 1.234 -1.840 -0.2122 -0.0102 -0.1172
C11 -6.184 1.887 0.311 0.1817 0.0334 0.1928
C12 -3.385 1.448 0.834 -0.0784 0.0011 0.0106
C13 1.216 -1.923 1.764 0.0794 0.2134 0.0929
H14 5.134 -5.169 1.575 0.0102 -0.0423 0.0049
H15 4.617 -1.226 4.238 -0.0035 -0.0335 -0.0308
H16 6.260 1.241 -0.102 0.0113 -0.0129 -0.0238
H17 5.535 2.556 2.479 0.0102 0.0021 0.0385
H18 2.772 3.505 -1.501 -0.0075 -0.0350 0.0393
H19 1.270 3.353 1.659 0.0428 -0.0007 -0.0081
H20 1.284 -0.638 -1.898 0.0253 -0.0096 0.0139
H21 -1.300 -1.399 -5.013 -0.0494 0.0192 0.0529
H22 -6.367 -0.607 -5.571 0.0129 0.0305 0.0462
H23 -9.012 1.344 -2.089 0.0473 0.0005 -0.0097
H24 -7.196 2.618 1.859 -0.0208 0.0078 0.0057
H25 -2.718 1.912 2.909 -0.0045 -0.0102 -0.0502
H26 0.173 -1.332 3.523 0.0172 -0.0076 -0.0011
H27 0.838 -3.569 1.616 -0.0577 -0.2111 -0.0453

Cc1ccc([C@H]2CC[C@@H]2CCl)cc1:

Energy above the relaxed shape: 0.0968 hartree

atom x y z Fx Fy Fz
C1 -5.091 -1.921 6.449 0.1054 -0.1194 0.0287
C2 -3.120 -1.575 4.315 -0.0253 -0.0187 0.0605
C3 -4.029 -0.828 2.065 -0.0722 0.0568 -0.0197
C4 -2.523 -0.066 0.142 -0.0036 -0.0018 -0.1006
C5 -0.052 -0.762 0.051 0.0463 -0.0127 0.0553
C6 1.811 -0.415 -2.025 -0.0227 0.0354 0.0025
C7 1.103 -1.045 -4.670 -0.0310 -0.0637 -0.0528
C8 2.410 1.277 -5.657 0.0195 -0.0166 -0.0441
C9 2.183 2.274 -3.170 -0.0457 0.0834 0.1008
C10 4.079 4.112 -1.890 -0.0283 -0.0294 0.0419
Cl11 7.072 2.794 -1.851 0.0306 -0.0101 -0.0021
C12 0.863 -1.716 2.393 0.0515 -0.0134 0.0227
C13 -0.563 -2.113 4.644 -0.0397 0.0487 -0.1323
H14 -6.578 -0.787 6.501 -0.0618 0.0517 -0.0020
H15 -5.733 -4.108 6.411 0.0066 0.0504 -0.0028
H16 -3.958 -1.941 8.343 -0.0249 0.0089 -0.0299
H17 -6.089 -0.142 1.867 0.0315 -0.0205 0.0086
H18 -3.187 0.573 -1.860 -0.0038 -0.0043 0.0444
H19 3.650 -1.048 -1.581 0.0179 -0.0155 0.0094
H20 -0.976 -1.099 -5.070 0.0152 0.0075 0.0093
H21 1.771 -2.897 -5.461 -0.0029 0.0143 0.0087
H22 1.714 2.330 -7.235 -0.0067 0.0044 -0.0091
H23 4.355 0.779 -5.991 0.0108 -0.0007 -0.0062
H24 0.261 3.429 -2.876 0.0334 -0.0274 -0.0099
H25 3.652 4.463 0.255 -0.0018 -0.0047 -0.0450
H26 4.184 5.805 -2.902 0.0004 0.0285 -0.0119
H27 3.013 -2.120 2.577 -0.0387 0.0048 -0.0076
H28 0.130 -2.895 6.158 0.0403 -0.0360 0.0833

CP(C)/C=C(\O)Cc1ccccc1:

Energy above the relaxed shape: 0.0570 hartree

atom x y z Fx Fy Fz
C1 -3.027 -2.488 5.361 0.0004 -0.0004 0.0027
P2 -1.759 0.729 5.117 0.0064 0.0005 -0.0058
C3 -4.619 2.390 4.077 0.0002 0.0023 0.0020
C4 -0.054 0.513 2.183 0.0000 0.0040 0.0149
C5 2.360 1.285 2.015 0.0137 -0.0120 -0.0642
O6 4.025 2.257 3.540 -0.0731 0.0145 0.1511
C7 3.978 1.215 -0.315 -0.0110 -0.0129 -0.0326
C8 2.669 0.204 -2.618 0.0035 0.0003 -0.0028
C9 2.693 -2.375 -3.151 -0.0005 -0.0002 -0.0002
C10 1.415 -3.327 -5.241 -0.0004 -0.0008 -0.0001
C11 0.093 -1.703 -6.829 0.0003 0.0000 0.0000
C12 0.064 0.875 -6.317 -0.0003 0.0002 -0.0001
C13 1.346 1.816 -4.225 -0.0005 0.0002 -0.0004
H14 -4.397 -2.575 6.898 0.0002 -0.0002 -0.0003
H15 -1.499 -3.800 5.782 -0.0001 0.0003 -0.0002
H16 -3.946 -3.068 3.609 0.0004 0.0009 0.0000
H17 -5.473 1.468 2.444 0.0007 -0.0005 0.0001
H18 -4.138 4.329 3.576 -0.0001 -0.0007 0.0001
H19 -5.987 2.440 5.615 -0.0002 0.0000 -0.0002
H20 -0.946 -0.234 0.497 0.0019 0.0005 -0.0003
H21 2.598 2.268 5.446 0.0619 0.0049 -0.0627
H22 5.647 0.085 0.128 -0.0019 -0.0004 -0.0003
H23 4.651 3.135 -0.651 -0.0015 -0.0002 -0.0002
H24 3.713 -3.645 -1.913 0.0001 0.0001 -0.0002
H25 1.453 -5.334 -5.628 0.0000 0.0004 -0.0001
H26 -0.894 -2.437 -8.458 -0.0001 -0.0001 -0.0001
H27 -0.950 2.152 -7.547 -0.0001 -0.0001 -0.0001
H28 1.317 3.825 -3.830 0.0001 -0.0006 -0.0001

CC(C)C[C@H](N)c1ccc(N)cc1:

Energy above the relaxed shape: 0.0250 hartree

atom x y z Fx Fy Fz
C1 -1.362 -6.186 -0.962 0.0474 0.0176 0.0331
C2 -1.080 -3.352 -1.520 -0.0203 0.0078 0.0113
C3 -2.712 -2.738 -3.843 0.0297 0.0241 -0.0130
C4 1.717 -2.605 -1.791 -0.0305 0.0143 0.0192
C5 2.174 0.261 -2.115 -0.0284 -0.0148 -0.0143
N6 4.812 0.617 -2.290 0.0389 -0.0047 -0.0173
C7 1.191 1.771 0.029 -0.0223 0.0081 0.0152
C8 -0.941 3.331 -0.219 -0.0037 0.0078 0.0171
C9 -2.001 4.662 1.840 0.0307 -0.0273 -0.0121
C10 -0.850 4.379 4.221 -0.0372 0.0456 0.0206
N11 -1.839 5.894 6.324 0.0727 -0.0184 -0.0681
C12 1.260 2.940 4.534 0.0189 -0.0341 -0.0377
C13 2.229 1.543 2.411 -0.0117 0.0266 0.0271
H14 -0.229 -6.620 0.823 -0.0139 0.0014 -0.0230
H15 -3.235 -6.717 -0.607 -0.0289 -0.0065 0.0027
H16 -0.591 -7.292 -2.475 0.0036 -0.0073 -0.0089
H17 -1.902 -2.260 0.127 0.0092 -0.0115 -0.0151
H18 -2.778 -0.647 -4.233 0.0004 -0.0208 0.0027
H19 -4.597 -3.387 -3.641 -0.0185 -0.0063 0.0053
H20 -1.920 -3.684 -5.537 -0.0028 0.0056 0.0068
H21 2.668 -3.223 -0.069 0.0052 -0.0007 -0.0031
H22 2.407 -3.588 -3.394 0.0149 -0.0105 -0.0167
H23 1.128 0.869 -3.834 0.0041 -0.0020 0.0057
H24 5.244 2.451 -2.589 0.0012 0.0021 -0.0002
H25 5.513 -0.392 -3.796 -0.0022 0.0074 0.0106
H26 -1.783 3.505 -2.049 -0.0051 0.0023 -0.0080
H27 -3.592 5.859 1.554 -0.0091 0.0065 0.0006
H28 -3.547 6.355 6.094 -0.0641 0.0149 -0.0038
H29 -1.428 5.130 7.907 0.0056 -0.0191 0.0485
H30 2.159 2.738 6.323 0.0044 0.0006 0.0106
H31 3.867 0.408 2.631 0.0118 -0.0088 0.0043

COS(=O)(=O)c1cccc(C(C)C)c1:

Energy above the relaxed shape: 0.0793 hartree

atom x y z Fx Fy Fz
C1 0.953 -6.153 2.338 -0.0795 -0.0743 -0.0070
O2 2.481 -6.340 0.239 0.0406 0.0251 -0.0184
S3 4.169 -3.738 -0.275 -0.0013 -0.0423 -0.0301
O4 5.769 -4.543 -2.434 -0.0289 0.0275 0.0604
O5 4.971 -2.915 2.218 0.0006 -0.0006 -0.0383
C6 1.680 -1.732 -1.519 0.0257 -0.0256 -0.0001
C7 0.903 -2.274 -3.983 -0.0419 0.0403 -0.0029
C8 -1.040 -0.612 -4.960 0.0187 -0.0099 0.0465
C9 -1.988 1.324 -3.400 -0.0008 0.0231 -0.0039
C10 -1.034 1.828 -0.946 0.0005 -0.0039 -0.0099
C11 -1.868 4.177 0.542 -0.0383 -0.0880 0.0039
C12 0.175 5.988 0.989 0.0277 -0.0588 0.0243
C13 -3.165 3.079 3.067 0.0469 0.1297 -0.0256
C14 0.748 0.139 0.039 -0.0069 0.0141 -0.0326
H15 -0.660 -4.912 1.939 0.0057 0.0031 0.0077
H16 0.016 -8.241 2.545 0.0200 0.0484 -0.0079
H17 1.772 -5.917 4.108 0.0244 0.0164 0.0248
H18 1.562 -3.839 -5.076 0.0080 -0.0041 -0.0012
H19 -1.914 -0.834 -6.740 -0.0009 -0.0067 -0.0186
H20 -3.389 2.749 -4.195 0.0177 -0.0238 0.0097
H21 -3.460 4.708 -0.595 -0.0051 0.0260 -0.0047
H22 0.880 6.642 -0.722 0.0186 0.0173 -0.0253
H23 1.664 4.990 2.206 -0.0152 0.0178 -0.0211
H24 -0.676 7.291 2.096 -0.0143 0.0577 0.0333
H25 -3.955 4.776 4.052 0.0072 -0.0173 -0.0001
H26 -4.527 1.921 2.659 -0.0787 -0.0665 -0.0263
H27 -1.805 2.201 4.083 0.0414 -0.0253 0.0391
H28 1.676 0.512 1.750 0.0081 0.0007 0.0243